Computed conformers (isolated molecules, atoms numbered as in the SMILES, hydrogens last, ±0.1 kcal/mol)

**C1CCN(CC[C@]23CCC[C@@H]2[C@H](NCN2CCCC2)SCS3)CC1**

conformer	shape	energy above the lowest (kcal/mol)
1	C3-N4-C5-C6 -160°; N4-C5-C6-C7 92°; C5-C6-C7-C8 48°; C11-C12-N13-C14 159°; C12-N13-C14-N15 157°; C5 on N4 equatorial; C6 on C7 axial; C8 on C7 equatorial; C10 on C11 equatorial; N13 on C12 axial; hydrogen bond N13-H···N4 2.15 Å	0.00
2	C3-N4-C5-C6 171°; N4-C5-C6-C7 -157°; C5-C6-C7-C8 -56°; C11-C12-N13-C14 162°; C12-N13-C14-N15 155°; C5 on N4 axial; C6 on C7 axial; C8 on C7 equatorial; C10 on C11 equatorial; N13 on C12 axial	4.92

**C1CCN[C@H](N[C@@H]2O[C@H]3COCN[C@@H]3O2)CC1**

conformer	shape	energy above the lowest (kcal/mol)
1	N4-C5-N6-C7 72°; C5-N6-C7-O8 -170°; O8 on C9 equatorial; O15 on C14 equatorial	0.00
2	N4-C5-N6-C7 59°; C5-N6-C7-O8 -103°; O8 on C9 equatorial; O15 on C14 equatorial	0.45
3	N4-C5-N6-C7 -82°; C5-N6-C7-O8 178°; O8 on C9 equatorial; O15 on C14 equatorial; hydrogen bond N4-H···O15 2.23 Å	0.57
4	N4-C5-N6-C7 -75°; C5-N6-C7-O8 -94°; O8 on C9 equatorial; O15 on C14 equatorial	2.31